Calculated conformers (isolated molecules, atoms numbered as in the SMILES, hydrogens last, from a machine-learned potential, ±0.4 kJ/mol)

CN(C)[C@H](c1ccccc1)c1cccs1:

| conformer | shape | energy above the lowest (kJ/mol) |
| --- | --- | --- |
| 1 | C1-N2-C4-C5 178°; N2-C4-C5-C6 140°; N2-C4-C11-C12 -125° | 0.00 |
| 2 | C1-N2-C4-C5 -68°; N2-C4-C5-C6 -79°; N2-C4-C11-C12 153° | 0.85 |
| 3 | C1-N2-C4-C5 -180°; N2-C4-C5-C6 -45°; N2-C4-C11-C12 50° | 3.76 |
| 4 | C1-N2-C4-C5 68°; N2-C4-C5-C6 -159°; N2-C4-C11-C12 -104° | 5.62 |

COC(=O)c1cc(OC)[nH]n1:

| conformer | shape | energy above the lowest (kJ/mol) |
| --- | --- | --- |
| 1 | C1-O2-C3-O4 0°; O2-C3-C5-C6 -179°; C6-C7-O8-C9 -1° | 0.00 |
| 2 | C1-O2-C3-O4 0°; O2-C3-C5-C6 -1°; C6-C7-O8-C9 0° | 4.02 |
| 3 | C1-O2-C3-O4 0°; O2-C3-C5-C6 179°; C6-C7-O8-C9 180° | 14.87 |
| 4 | C1-O2-C3-O4 0°; O2-C3-C5-C6 -1°; C6-C7-O8-C9 180° | 17.79 |

CSCCCF:

| conformer | shape | energy above the lowest (kJ/mol) |
| --- | --- | --- |
| 1 | C1-S2-C3-C4 74°; S2-C3-C4-C5 68°; C3-C4-C5-F6 63° | 0.00 |
| 2 | C1-S2-C3-C4 97°; S2-C3-C4-C5 -60°; C3-C4-C5-F6 -59° | 1.12 |
| 3 | C1-S2-C3-C4 -72°; S2-C3-C4-C5 -179°; C3-C4-C5-F6 -64° | 1.82 |
| 4 | C1-S2-C3-C4 176°; S2-C3-C4-C5 -70°; C3-C4-C5-F6 -62° | 1.91 |
| 5 | C1-S2-C3-C4 -177°; S2-C3-C4-C5 -178°; C3-C4-C5-F6 -61° | 2.41 |

C=C[C@H]1C[C@H](C)[C@@H](OC)O1:

| conformer | shape | energy above the lowest (kJ/mol) |
| --- | --- | --- |
| 1 | C1-C2-C3-C4 120°; C5-C7-O8-C9 179° | 0.00 |
| 2 | C1-C2-C3-C4 -117°; C5-C7-O8-C9 -177° | 3.35 |
| 3 | C1-C2-C3-C4 -109°; C5-C7-O8-C9 -176° | 5.58 |
| 4 | C1-C2-C3-C4 20°; C5-C7-O8-C9 177° | 6.22 |
| 5 | C1-C2-C3-C4 122°; C5-C7-O8-C9 -177° | 6.57 |

C=C[C@H]1C[C@@H](C)[C@@H](OC)O1:

| conformer | shape | energy above the lowest (kJ/mol) |
| --- | --- | --- |
| 1 | C1-C2-C3-C4 120°; C5-C7-O8-C9 179° | 0.00 |
| 2 | C1-C2-C3-C4 -117°; C5-C7-O8-C9 -178° | 2.87 |
| 3 | C1-C2-C3-C4 18°; C5-C7-O8-C9 178° | 5.84 |
| 4 | C1-C2-C3-C4 -117°; C5-C7-O8-C9 -176° | 16.79 |

C=C(C)/C=C/[C@H]1C[C@@H]1[SiH3]:

| conformer | shape | energy above the lowest (kJ/mol) |
| --- | --- | --- |
| 1 | C1-C2-C4-C5 180°; C4-C5-C6-C7 -91° | 0.00 |
| 2 | C1-C2-C4-C5 180°; C4-C5-C6-C7 20° | 0.14 |
| 3 | C1-C2-C4-C5 -37°; C4-C5-C6-C7 -89° | 11.82 |
| 4 | C1-C2-C4-C5 -37°; C4-C5-C6-C7 22° | 13.34 |
| 5 | C1-C2-C4-C5 35°; C4-C5-C6-C7 -29° | 14.84 |